## Isomers, calculated (gas phase, 298.15 K)

### C9H15ClN2O2 (±1 kJ/mol)

isomer: relative enthalpy (kJ/mol)
C=C[C@@H]1C[C@@H](/C=N/O)CC[C@@]1(Cl)NO: 0
C=C[C@@H]1C[C@@H](/C=N/O)CC[C@]1(Cl)NO: 4
C=C[C@@H]1C[C@@H](/C=N\O)CC[C@]1(Cl)NO: 9
C=C[C@@H]1C[C@@H](/C=N\O)CC[C@@]1(Cl)NO: 10

### C7H14F2N2O (±2 kJ/mol)

CC(C)[C@@H](N)C(=O)NCC(F)F: 0
OCCC(F)(F)N1CCCNC1: 87
CN(C)CN(C)C(=O)CC(F)F: 87
C[C@@H](O[C@@H]1CNCN1C)C(F)F: 140

### C11H20N2O2S2 (±1.1 kJ/mol)

C[C@@]1(NS(=O)(=O)[C@@H]2[C@H]3CCN[C@H]32)CCCCS1: 0
C[C@@]1(NS(=O)(=O)[C@@H]2[C@@H]3CCN[C@@H]32)CCCCS1: 22

### C12H18N4O2S (±3 kJ/mol)

CCO[C@@H]1CC[C@H](S)N[C@@H]1C(=O)Nc1ccncn1: 0
CCO[C@@H]1C[C@H]1C(=O)Nc1cnc(N)nc1CSC: 57
O=S(=O)(N[C@@]12CCN[C@@H]1CNCN2)c1ccccc1: 95
O=C(Oc1cnn[nH]1)[C@@H]1CCN[C@@H]2CCSC[C@@H]2C1: 127
CS[C@@H]1OCC[C@@H]1NC(=O)CN(C)c1cccnn1: 135
O=S(=O)(N[C@@H]1CC[C@@H]2CCCC[C@H]21)c1nccnn1: 181
NC[C@H]1CC[C@H](NC(=O)[C@@]2(O)Cc3nnsc32)CC1: 188
CNc1c(C(=O)[C@@H]2CCCSCN2)ccn1/C=N/O: 249
NCc1nnc2c(n1)C[C@@H]2S(=O)(=O)C1CCCCC1: 255
C[C@]1(CCCO)C[C@](C#N)(Sc2c[nH]nc2NO)C1: 333